Distorted molecules: computed positions (Å), displacements from the relaxed shape (Å), forces (meV/Å, ±9) and work on the way back, half of force times distance (meV); atoms in the order of the SMILES, hydrogens last

C=C/C=C\C=C/OC(F)(F)F

{"atoms": ["C", "C", "C", "C", "C", "C", "O", "C", "F", "F", "F", "H", "H", "H", "H", "H", "H", "H"],
 "positions": [[-1.788, -3.058, 1.988], [-1.364, -2.099, 1.15], [-0.304, -1.221, 1.513], [0.211, -0.189, 0.71], [-0.222, 0.023, -0.617], [0.276, 1.13, -1.345], [1.268, 1.921, -0.907], [1.795, 2.789, -1.681], [2.716, 3.554, -1.133], [2.18, 2.338, -2.926], [0.74, 3.696, -2.101], [-1.401, -3.185, 2.925], [-2.543, -3.722, 1.715], [-1.827, -2.028, 0.138], [0.19, -1.293, 2.496], [1.05, 0.39, 1.141], [-0.974, -0.455, -1.022], [-0.078, 1.32, -2.398]],
 "displacements": [[-0.007, -0.021, -0.034], [-0.023, -0.009, -0.032], [-0.034, -0.048, -0.009], [-0.014, 0.008, -0.022], [0.009, -0.085, -0.009], [0.0, 0.051, 0.025], [-0.039, 0.05, -0.021], [0.052, -0.043, 0.041], [0.003, 0.067, -0.013], [-0.032, 0.009, -0.06], [-0.039, 0.001, -0.055], [-0.053, -0.028, -0.081], [0.037, -0.015, -0.028], [-0.025, -0.025, -0.069], [0.027, 0.002, -0.012], [0.022, -0.028, 0.023], [0.055, 0.011, 0.03], [-0.016, 0.014, -0.03]],
 "forces": [[-226.0, 914.0, -1864.0], [-549.0, -570.0, -586.0], [1769.0, 2486.0, -612.0], [-68.0, -2188.0, 2189.0], [4923.0, 6235.0, 235.0], [-2804.0, -3354.0, -1434.0], [1309.0, -1044.0, 2643.0], [-2080.0, 3831.0, -4410.0], [-299.0, -1279.0, -108.0], [484.0, -85.0, 1930.0], [1459.0, -865.0, 901.0], [1104.0, -132.0, 2235.0], [-1137.0, -909.0, -494.0], [457.0, 24.0, 962.0], [-613.0, -300.0, -430.0], [-692.0, -261.0, -534.0], [-3509.0, -2416.0, -2016.0], [472.0, -88.0, 1392.0]],
 "work": [[-23.0], [-18.0], [87.0], [32.0], [244.0], [103.0], [79.0], [227.0], [43.0], [66.0], [54.0], [118.0], [7.0], [39.0], [6.0], [10.0], [140.0], [25.0]]}

Sum of the work: 1240 meV. Energy above the relaxed shape: 1248 meV

O=C(O)[C@@H]1CC[C@@H]1O

{"atoms": ["O", "C", "O", "C", "C", "C", "C", "O", "H", "H", "H", "H", "H", "H", "H", "H"],
 "positions": [[-1.759, -0.119, -1.073], [-1.543, -0.141, 0.1], [-2.408, 0.016, 1.081], [-0.079, -0.317, 0.713], [0.642, 1.019, 0.731], [1.257, 0.668, -0.538], [0.912, -0.818, -0.329], [0.6, -1.662, -1.375], [-3.243, 0.058, 0.598], [-0.247, -0.849, 1.698], [1.403, 0.997, 1.54], [0.018, 1.923, 0.777], [2.32, 0.959, -0.78], [0.629, 0.983, -1.459], [1.793, -1.267, 0.209], [-0.198, -1.27, -1.751]],
 "displacements": [[-0.011, -0.028, -0.01], [-0.053, 0.019, -0.018], [0.033, 0.052, 0.02], [0.052, 0.03, 0.008], [0.003, 0.009, -0.006], [-0.023, 0.019, 0.082], [-0.01, 0.005, 0.006], [0.056, 0.01, -0.002], [0.03, -0.052, 0.006], [-0.038, 0.042, 0.056], [0.044, -0.014, -0.012], [-0.019, 0.01, -0.013], [-0.007, 0.065, -0.004], [-0.056, -0.044, -0.012], [0.059, 0.05, 0.013], [0.039, 0.007, 0.026]],
 "forces": [[-1002.0, -1.0, -942.0], [4228.0, -327.0, 1514.0], [-1128.0, -33.0, -353.0], [-3588.0, -1189.0, 930.0], [-133.0, 940.0, 2331.0], [1132.0, 401.0, -5118.0], [2605.0, -144.0, 1348.0], [-594.0, 258.0, -36.0], [-581.0, 212.0, 378.0], [449.0, 439.0, -1142.0], [-613.0, 316.0, -317.0], [382.0, -282.0, 192.0], [-1082.0, -345.0, 411.0], [870.0, -132.0, 1491.0], [-910.0, 125.0, -416.0], [-33.0, -237.0, -273.0]],
 "work": [[-10.0], [129.0], [23.0], [107.0], [3.0], [219.0], [9.0], [15.0], [13.0], [31.0], [14.0], [6.0], [8.0], [30.0], [26.0], [5.0]]}

Sum of the work: 630 meV. Energy above the relaxed shape: 628 meV

CP(C)c1ccc(-c2ccccc2)s1

{"atoms": ["C", "P", "C", "C", "C", "C", "C", "C", "C", "C", "C", "C", "C", "S", "H", "H", "H", "H", "H", "H", "H", "H", "H", "H", "H", "H", "H"],
 "positions": [[-2.665, -2.648, 1.785], [-1.062, -3.348, 1.216], [-0.091, -3.124, 2.761], [-0.482, -1.965, 0.344], [0.129, -2.105, -1.029], [0.567, -0.877, -1.584], [0.344, 0.195, -0.756], [0.655, 1.607, -1.0], [0.889, 2.492, 0.057], [1.184, 3.826, -0.19], [1.255, 4.298, -1.496], [1.025, 3.425, -2.555], [0.722, 2.093, -2.31], [-0.411, -0.321, 0.705], [-3.114, -3.342, 2.496], [-3.337, -2.547, 0.935], [-2.548, -1.676, 2.264], [-0.155, -2.106, 3.148], [0.953, -3.366, 2.568], [-0.469, -3.815, 3.515], [0.221, -3.063, -1.521], [1.05, -0.785, -2.545], [0.854, 2.127, 1.074], [1.365, 4.496, 0.639], [1.485, 5.336, -1.687], [1.069, 3.786, -3.573], [0.516, 1.427, -3.137]],
 "displacements": [[0.0, 0.0, 0.0], [0.0, 0.0, 0.0], [0.0, 0.0, 0.0], [-0.055, 0.013, 0.124], [0.0, 0.0, 0.0], [0.0, 0.0, 0.0], [0.0, 0.0, 0.0], [0.0, 0.0, 0.0], [0.0, 0.0, 0.0], [0.0, 0.0, 0.0], [0.0, 0.0, 0.0], [0.0, 0.0, 0.0], [0.0, 0.0, 0.0], [0.0, 0.0, 0.0], [0.0, 0.0, 0.0], [0.0, 0.0, 0.0], [0.0, 0.0, 0.0], [0.0, 0.0, 0.0], [0.0, 0.0, 0.0], [0.0, 0.0, 0.0], [0.0, 0.0, 0.0], [0.0, 0.0, 0.0], [0.0, 0.0, 0.0], [0.0, 0.0, 0.0], [0.0, 0.0, 0.0], [0.0, 0.0, 0.0], [0.0, 0.0, 0.0]],
 "forces": [[-120.0, -223.0, 170.0], [-531.0, -617.0, 968.0], [-74.0, -211.0, 197.0], [2604.0, 433.0, -5574.0], [-1214.0, 545.0, 2811.0], [-279.0, -760.0, 358.0], [-130.0, -11.0, 281.0], [-39.0, 0.0, 89.0], [10.0, -9.0, -5.0], [-8.0, 11.0, 22.0], [4.0, 30.0, -19.0], [3.0, 14.0, -1.0], [-11.0, -50.0, -20.0], [-128.0, 926.0, 548.0], [-83.0, 18.0, 33.0], [9.0, -3.0, -14.0], [25.0, -15.0, -3.0], [-24.0, -16.0, -23.0], [-1.0, 5.0, -12.0], [45.0, 4.0, 53.0], [-54.0, -21.0, 115.0], [-12.0, -43.0, 3.0], [6.0, 2.0, 10.0], [-2.0, -9.0, -7.0], [2.0, -12.0, 2.0], [1.0, -7.0, 6.0], [1.0, 15.0, 10.0]],
 "work": [[0.0], [0.0], [0.0], [414.0], [0.0], [0.0], [0.0], [0.0], [0.0], [0.0], [0.0], [0.0], [0.0], [0.0], [0.0], [0.0], [0.0], [0.0], [0.0], [0.0], [0.0], [0.0], [0.0], [0.0], [0.0], [0.0], [0.0]]}

Sum of the work: 414 meV. Energy above the relaxed shape: 456 meV

O=C(CCF)SCC(F)F

{"atoms": ["O", "C", "C", "C", "F", "S", "C", "C", "F", "F", "H", "H", "H", "H", "H", "H", "H"],
 "positions": [[-0.023, -0.084, 1.188], [0.684, -0.044, 0.395], [1.914, -0.863, 0.112], [1.608, -2.318, 0.509], [0.75, -2.843, -0.355], [0.366, 1.149, -1.0], [-0.994, 1.985, -0.266], [-2.331, 1.231, -0.496], [-2.703, 1.132, -1.75], [-3.339, 1.793, 0.228], [2.705, -0.47, 0.735], [2.203, -0.815, -1.039], [1.247, -2.332, 1.469], [2.557, -2.879, 0.339], [-1.226, 2.872, -0.667], [-0.937, 2.065, 0.73], [-2.242, 0.198, -0.058]],
 "displacements": [[-0.001, 0.023, -0.11], [0.026, -0.034, 0.089], [0.025, -0.009, 0.054], [-0.049, -0.03, 0.045], [0.032, 0.009, 0.03], [0.039, -0.007, -0.016], [0.1, 0.009, -0.018], [0.037, 0.034, -0.039], [-0.017, -0.037, 0.026], [0.04, -0.05, 0.046], [0.013, -0.036, 0.069], [0.01, -0.019, -0.051], [-0.022, 0.015, -0.009], [-0.017, -0.01, -0.04], [-0.035, -0.078, 0.053], [-0.022, -0.025, -0.088], [0.08, 0.023, 0.031]],
 "forces": [[-10801.0, -1342.0, 13708.0], [10147.0, 1797.0, -13930.0], [-7.0, -821.0, -1877.0], [3779.0, 1040.0, -2191.0], [-1918.0, -728.0, -1174.0], [887.0, 79.0, -500.0], [-2305.0, -3346.0, -2249.0], [1206.0, -2486.0, 2696.0], [-263.0, 437.0, -1338.0], [24.0, 718.0, -268.0], [405.0, 86.0, 13.0], [-552.0, 46.0, 2526.0], [-825.0, -439.0, 2360.0], [-543.0, 238.0, 862.0], [128.0, 3672.0, -1658.0], [668.0, 307.0, 3681.0], [-27.0, 740.0, -661.0]],
 "work": [[764.0], [519.0], [47.0], [157.0], [52.0], [-21.0], [110.0], [73.0], [23.0], [24.0], [-2.0], [68.0], [5.0], [14.0], [189.0], [173.0], [3.0]]}

Sum of the work: 2197 meV. Energy above the relaxed shape: 2102 meV

COC(=O)c1ccc(O)o1

{"atoms": ["C", "O", "C", "O", "C", "C", "C", "C", "O", "O", "H", "H", "H", "H", "H", "H"],
 "positions": [[1.001, -2.378, 2.093], [1.028, -1.406, 0.914], [-0.172, -0.798, 1.013], [-1.261, -1.007, 1.481], [-0.223, 0.503, -0.121], [0.856, 0.652, -1.131], [0.357, 1.677, -1.848], [-0.975, 1.853, -1.481], [-1.839, 2.747, -1.906], [-1.348, 0.93, -0.437], [2.026, -2.843, 1.978], [0.063, -3.025, 1.698], [0.749, -1.88, 2.91], [1.799, 0.261, -1.137], [0.779, 2.358, -2.753], [-2.752, 2.531, -1.398]],
 "displacements": [[0.039, -0.021, 0.095], [0.074, -0.044, -0.055], [0.047, -0.081, 0.169], [-0.071, -0.071, -0.044], [-0.076, 0.228, 0.099], [0.024, -0.014, -0.052], [0.071, -0.022, 0.047], [0.018, 0.007, -0.025], [0.124, 0.079, -0.049], [-0.06, -0.078, 0.015], [0.069, -0.055, 0.002], [-0.147, 0.09, -0.099], [-0.011, 0.022, -0.055], [-0.026, 0.005, -0.024], [0.023, 0.105, -0.068], [-0.011, 0.025, -0.082]],
 "forces": [[67.0, -3612.0, -7029.0], [-1754.0, -14.0, 3001.0], [-1290.0, 4685.0, -5787.0], [1393.0, -1393.0, 1447.0], [8834.0, -8062.0, 2231.0], [-3678.0, -105.0, 4645.0], [-2137.0, 4213.0, -4493.0], [1087.0, -1192.0, -26.0], [-4439.0, -360.0, 1741.0], [-2639.0, 4996.0, -2779.0], [-1586.0, 270.0, 770.0], [2552.0, 660.0, 1705.0], [-592.0, 1949.0, 3659.0], [1998.0, -963.0, 354.0], [-916.0, -1987.0, 2426.0], [3099.0, 916.0, -1864.0]],
 "work": [[295.0], [147.0], [709.0], [32.0], [1144.0], [164.0], [228.0], [-6.0], [332.0], [137.0], [61.0], [242.0], [76.0], [33.0], [197.0], [-71.0]]}

Sum of the work: 3720 meV. Energy above the relaxed shape: 4026 meV

C[S@@](=O)[C@@H]1C[C@@H]1/C=C/S(C)(=O)=O

{"atoms": ["C", "S", "O", "C", "C", "C", "C", "C", "S", "C", "O", "O", "H", "H", "H", "H", "H", "H", "H", "H", "H", "H", "H", "H"],
 "positions": [[0.909, -2.083, 2.664], [1.093, -1.204, 1.132], [-0.067, -1.604, 0.296], [0.684, 0.405, 1.898], [-0.771, 0.851, 1.825], [0.299, 1.572, 1.026], [0.388, 1.446, -0.471], [-0.678, 1.105, -1.225], [-0.441, 0.853, -2.935], [-0.6, -0.867, -3.116], [-1.546, 1.501, -3.617], [0.946, 1.263, -3.275], [-0.109, -1.954, 3.056], [1.649, -1.8, 3.383], [1.075, -3.174, 2.426], [1.233, 0.595, 2.812], [-1.426, 0.195, 1.293], [-1.141, 1.367, 2.685], [0.62, 2.506, 1.406], [1.309, 1.676, -0.922], [-1.685, 0.882, -0.842], [0.133, -1.328, -2.474], [-1.579, -1.149, -2.808], [-0.406, -1.051, -4.133]],
 "displacements": [[0.001, 0.038, -0.01], [-0.013, -0.025, -0.025], [-0.05, -0.019, 0.021], [0.007, 0.004, 0.001], [-0.021, -0.003, -0.002], [0.006, 0.001, 0.005], [0.03, -0.012, -0.017], [-0.011, -0.008, 0.001], [-0.004, -0.037, 0.014], [-0.017, -0.006, -0.011], [-0.004, 0.005, 0.015], [0.039, 0.001, 0.007], [-0.002, 0.021, 0.016], [0.004, -0.004, -0.023], [0.002, -0.01, 0.01], [-0.036, -0.015, 0.033], [-0.017, 0.005, 0.01], [0.031, 0.021, -0.005], [-0.015, -0.016, -0.003], [-0.004, 0.024, 0.007], [-0.024, -0.014, 0.018], [-0.027, 0.008, -0.004], [0.007, 0.007, 0.001], [0.009, 0.035, 0.024]],
 "forces": [[-477.0, -1935.0, -183.0], [-264.0, 694.0, 236.0], [51.0, -18.0, -63.0], [-454.0, -228.0, -228.0], [1332.0, 289.0, -226.0], [-370.0, -993.0, -744.0], [-2250.0, -247.0, 961.0], [672.0, -102.0, 673.0], [1517.0, 2441.0, -1068.0], [483.0, 208.0, 994.0], [669.0, -605.0, 329.0], [-2454.0, -1016.0, 621.0], [332.0, 61.0, -207.0], [461.0, 373.0, 381.0], [-249.0, 1123.0, 184.0], [85.0, -23.0, -129.0], [-284.0, -246.0, -182.0], [-293.0, 46.0, 259.0], [250.0, 811.0, 294.0], [1010.0, 91.0, -637.0], [621.0, 138.0, -170.0], [234.0, -223.0, 129.0], [-736.0, -234.0, 53.0], [114.0, -407.0, -1274.0]],
 "work": [[36.0], [10.0], [2.0], [2.0], [14.0], [3.0], [40.0], [3.0], [56.0], [10.0], [0.0], [46.0], [1.0], [4.0], [5.0], [3.0], [-1.0], [5.0], [9.0], [3.0], [10.0], [4.0], [3.0], [22.0]]}

Sum of the work: 293 meV. Energy above the relaxed shape: 296 meV